Geometry and vibrations, computed (gas phase, Å, at the energy minimum)

CC(C)c1cnc(/N=N/c2ccccc2)nn1, C12H13N5:

Frequencies (harmonic, cm-1): 20, 34, 38, 54, 98, 114, 168, 205, 226, 234, 267, 283, 308, 358, 385, 415, 444, 469, 512, 541, 578, 611, 623, 652, 659, 699, 774, 783, 831, 859, 860, 913, 936, 944, 951, 972, 982, 997, 1012, 1018, 1041, 1066, 1082, 1096, 1098, 1141, 1172, 1174, 1189, 1222, 1257, 1296, 1325, 1341, 1346, 1347, 1402, 1409, 1417, 1425, 1488, 1494, 1500, 1509, 1518, 1522, 1546, 1561, 1602, 1638, 1646, 3038, 3039, 3042, 3117, 3120, 3126, 3132, 3168, 3186, 3196, 3204, 3213, 3220
Zero-point energy: 625 kJ/mol
Entropy at 298.15 K (vibrations below 60 cm^-1 counted as 60): 517.3 J/(mol K)
Rotational constants (GHz): 1.877, 0.168, 0.161

30
CC(C)c1cnc(/N=N/c2ccccc2)nn1 C12H13N5
C 0.22 4.20 2.15
C 0.71 4.06 0.70
C 2.20 4.39 0.59
C 0.43 2.68 0.19
C -0.47 2.42 -0.85
N -0.71 1.20 -1.27
C -0.06 0.25 -0.60
N -0.30 -1.08 -1.05
N -0.48 -1.87 -0.10
C -0.70 -3.22 -0.49
C -0.72 -3.66 -1.82
C -0.95 -5.00 -2.08
C -1.16 -5.90 -1.03
C -1.13 -5.45 0.28
C -0.91 -4.11 0.56
N 0.83 0.42 0.38
N 1.07 1.67 0.77
H 0.41 5.21 2.51
H 0.75 3.49 2.78
H -0.84 4.00 2.23
H 0.15 4.76 0.08
H 2.54 4.33 -0.44
H 2.39 5.40 0.96
H 2.78 3.69 1.19
H -0.99 3.23 -1.35
H -0.56 -2.94 -2.61
H -0.97 -5.35 -3.10
H -1.34 -6.94 -1.25
H -1.29 -6.15 1.10
H -0.88 -3.73 1.57

CC(C)c1cnc(O[C@@H](N)[C@H]2c3nn[nH]c3NC[C@@H]2C#N)cc1N, C15H20N8O:

Frequencies (harmonic, cm-1): 20, 26, 36, 58, 75, 86, 106, 119, 122, 166, 185, 207, 215, 223, 237, 257, 262, 286, 303, 317, 338, 350, 357, 388, 401, 419, 448, 462, 468, 479, 498, 512, 522, 536, 545, 560, 583, 601, 627, 662, 695, 702, 720, 742, 764, 780, 787, 839, 848, 857, 908, 920, 936, 937, 950, 976, 998, 1004, 1013, 1026, 1031, 1073, 1092, 1103, 1110, 1123, 1132, 1157, 1163, 1207, 1209, 1235, 1246, 1252, 1265, 1282, 1303, 1316, 1326, 1336, 1343, 1353, 1356, 1364, 1370, 1386, 1396, 1397, 1407, 1424, 1456, 1459, 1470, 1491, 1502, 1510, 1513, 1521, 1537, 1574, 1617, 1654, 1665, 1669, 1679, 2294, 3011, 3012, 3028, 3038, 3057, 3076, 3094, 3102, 3107, 3112, 3119, 3122, 3188, 3195, 3505, 3572, 3590, 3610, 3673, 3698
Zero-point energy: 950 kJ/mol
Entropy at 298.15 K (vibrations below 60 cm^-1 counted as 60): 640.5 J/(mol K)
Rotational constants (GHz): 0.450, 0.121, 0.111

44
CC(C)c1cnc(O[C@@H](N)[C@H]2c3nn[nH]c3NC[C@@H]2C#N)cc1N C15H20N8O
C 0.62 0.80 5.35
C 1.17 -0.36 4.52
C 2.68 -0.46 4.71
C 0.82 -0.26 3.05
C 0.51 0.93 2.43
N 0.21 1.09 1.13
C 0.20 -0.02 0.40
O -0.12 0.06 -0.91
C -0.38 1.38 -1.45
N 0.76 2.22 -1.58
C -1.03 1.13 -2.81
C -0.18 0.33 -3.74
N 1.17 0.41 -3.93
N 1.54 -0.50 -4.78
N 0.43 -1.19 -5.14
C -0.66 -0.69 -4.51
N -1.96 -1.16 -4.56
C -2.89 -0.16 -4.01
C -2.35 0.34 -2.66
C -3.38 1.17 -2.02
N -4.20 1.83 -1.54
C 0.49 -1.29 0.89
C 0.81 -1.42 2.23
N 1.04 -2.67 2.78
H 1.11 1.74 5.09
H 0.82 0.62 6.41
H -0.45 0.92 5.21
H 0.70 -1.27 4.90
H 2.93 -0.63 5.76
H 3.16 0.46 4.39
H 3.12 -1.27 4.13
H 0.50 1.85 3.01
H -1.09 1.86 -0.78
H 1.14 2.42 -0.67
H 1.46 1.79 -2.18
H -1.24 2.11 -3.23
H 0.51 -1.95 -5.78
H -2.25 -1.49 -5.47
H -3.01 0.70 -4.68
H -3.86 -0.63 -3.87
H -2.17 -0.52 -2.02
H 0.46 -2.14 0.23
H 1.26 -3.39 2.11
H 1.62 -2.70 3.59